# Computed heats of reaction (isolated molecules, 298.15 K, from a machine-learned potential, ±3 kJ/mol)

reaction,reaction enthalpy (kJ/mol),ΔG (kJ/mol)
C#Cc1ccc(-c2ccccc2)s1 + hydrogen ([H][H]) = C=Cc1ccc(-c2ccccc2)s1,-176.4,-139.1
C#Cc1ccc(-c2ccccc2)s1 + chlorine (ClCl) = C#Cc1cc(Cl)c(-c2ccccc2)s1 + hydrogen chloride (Cl),-112.1,-109.6
C#Cc1ccc(-c2ccccc2)s1 + nitric acid (O[N+](=O)[O-]) = C#Cc1ccc(-c2ccc([N+](=O)[O-])cc2)s1 + water (O),-126.2,-119.7
C#Cc1ccc(-c2ccccc2)s1 + chlorine (ClCl) = C#Cc1ccc(-c2ccccc2Cl)s1 + hydrogen chloride (Cl),-113.8,-110.7